**Proton affinities (calculated, isolated molecules, 298.15 K, from a machine-learned potential, ±0.6 kcal/mol)**

CC(C)C=CC=Nc1cccs1:

ion formed: atom, proton affinity (kcal/mol)
- CC(C)C=CC=[NH+]c1cccs1: N, 226.9

CN(C)CNc1cccc(-c2ccccc2)c1:

- C[NH+](C)CNc1cccc(-c2ccccc2)c1: N, 232.0
- CN(C)C[NH2+]c1cccc(-c2ccccc2)c1: N, 223.7